Calculated tautomeric equilibria (isolated molecules, 298.15 K, ±0.02 eV)

tautomer A,tautomer B,ΔH (A to B) (eV),ΔG (A to B) (eV),B at equilibrium (%)
CS(=O)(=O)CC(=O)C=CCCO,CS(=O)(=O)C=C(O)C=CCCO,0.254,0.223,<1
CS(=O)(=O)CC(=O)C=CCCO,CS(=O)(=O)CC(=O)CC=CCO,0.195,0.190,<1
CS(=O)(=O)CC(=O)C=CCCO,CS(=O)(=O)CC(O)=CC=CCO,0.298,0.271,<1
CS(=O)(=O)CC(=O)C=CCCO,CS(=O)(=O)C=C(O)CC=CCO,0.384,0.362,<1
CS(=O)C=CC(=O)C[Si](C)(C)C,CS(=O)C=CC(O)=C[Si](C)(C)C,0.350,0.384,<1